Computed reaction enthalpies from bond strengths (gas phase, 298.15 K, bond dissociation enthalpies in kcal/mol, ±0.5 kcal/mol):

CC(=C=O)OC(F)(F)F + hydrogen ([H][H]) → CC(O)=C=O + fluoroform (FC(F)F)
Broken: O-C in CC(=C=O)OC(F)(F)F 66.4, H-H in hydrogen ([H][H]) 104.1
Formed: O-H in CC(O)=C=O 69.2, C-H in fluoroform (FC(F)F) 106.6
ΔH = 170.5 - 175.8 = -5.3 kcal/mol

COc1noc(S)n1 + chloromethane (CCl) → methanethiol (CS) + COc1noc(Cl)n1
Broken: S-C in COc1noc(S)n1 94.5, C-Cl in chloromethane (CCl) 83.6
Formed: S-C in methanethiol (CS) 74.4, C-Cl in COc1noc(Cl)n1 99.2
ΔH = 178.1 - 173.6 = 4.5 kcal/mol

O=[N+]([O-])c1cc[nH]c1 + chloromethane (CCl) → methane (C) + O=[N+]([O-])c1c[nH]cc1Cl
Broken: H-C in O=[N+]([O-])c1cc[nH]c1 122.2, C-Cl in chloromethane (CCl) 83.6
Formed: H-C in methane (C) 104.7, C-Cl in O=[N+]([O-])c1c[nH]cc1Cl 99.6
ΔH = 205.8 - 204.3 = 1.5 kcal/mol